Proton affinities of S=Cc1ccccc1 (calculated, gas phase, 298.15 K, ±1.9 kJ/mol):

ion formed: atom | proton affinity (kJ/mol)
[SH+]=Cc1ccccc1: S | 858.3